Vibrations (calculated, isolated molecules, harmonic)

O/C(=C/[SiH3])CC1CC1, C6H12OSi:

Vibrational wavenumbers, cm⁻¹: 14, 63, 68, 149, 170, 194, 323, 361, 434, 446, 469, 581, 668, 678, 777, 801, 811, 822, 849, 906, 917, 958, 964, 975, 978, 1009, 1051, 1077, 1123, 1145, 1193, 1202, 1218, 1231, 1277, 1318, 1414, 1423, 1474, 1482, 1520, 1679, 2227, 2238, 2254, 3039, 3092, 3115, 3141, 3146, 3182, 3228, 3241, 3818
Zero-point energy: 430 kJ/mol
Entropy at 298.15 K (vibrations below 60 cm^-1 counted as 60): 412.5 J/(mol K)
Rotational constants (GHz): 2.185, 1.116, 0.828

F[C@@]1(/C=C/CCc2[nH]ncc2/C=N/c2cccnc2)CCCOC1, C18H21FN4O:

Vibrational wavenumbers, cm⁻¹: 11, 25, 25, 34, 51, 66, 70, 87, 117, 130, 158, 170, 208, 222, 259, 271, 300, 316, 330, 336, 354, 380, 398, 417, 427, 434, 482, 501, 516, 544, 549, 581, 593, 631, 675, 685, 698, 723, 732, 779, 792, 819, 825, 862, 873, 877, 882, 889, 922, 932, 945, 958, 962, 965, 984, 998, 1000, 1002, 1016, 1034, 1038, 1059, 1063, 1077, 1121, 1126, 1135, 1154, 1180, 1190, 1205, 1209, 1217, 1226, 1234, 1250, 1259, 1263, 1278, 1306, 1318, 1327, 1339, 1343, 1348, 1358, 1364, 1368, 1373, 1388, 1406, 1419, 1425, 1448, 1460, 1476, 1482, 1484, 1488, 1497, 1509, 1509, 1540, 1612, 1618, 1632, 1675, 1726, 2969, 2977, 3035, 3036, 3041, 3047, 3052, 3095, 3103, 3106, 3112, 3115, 3116, 3143, 3156, 3162, 3178, 3193, 3210, 3244, 3659
Zero-point energy: 975 kJ/mol
Entropy at 298.15 K (vibrations below 60 cm^-1 counted as 60): 639.4 J/(mol K)
Rotational constants (GHz): 0.438, 0.102, 0.095

F[C@@]1(/C=C/CCc2[nH]ncc2/C=N\c2cccnc2)CCCOC1, C18H21FN4O:

Vibrational wavenumbers, cm⁻¹: 10, 27, 40, 43, 64, 73, 80, 104, 145, 161, 167, 180, 197, 218, 249, 300, 304, 310, 317, 364, 369, 412, 416, 437, 453, 469, 487, 525, 530, 542, 578, 592, 607, 630, 644, 667, 724, 726, 764, 789, 793, 812, 818, 862, 864, 886, 891, 898, 925, 931, 942, 951, 956, 968, 975, 995, 1002, 1012, 1024, 1039, 1048, 1058, 1074, 1082, 1091, 1126, 1127, 1137, 1146, 1176, 1203, 1205, 1223, 1224, 1231, 1240, 1259, 1265, 1271, 1323, 1332, 1339, 1348, 1356, 1357, 1359, 1375, 1378, 1389, 1397, 1403, 1418, 1426, 1447, 1471, 1485, 1489, 1498, 1499, 1504, 1506, 1523, 1538, 1608, 1612, 1629, 1690, 1725, 3006, 3021, 3038, 3043, 3044, 3056, 3093, 3094, 3106, 3107, 3116, 3123, 3129, 3138, 3144, 3166, 3179, 3194, 3208, 3266, 3498
Zero-point energy: 979 kJ/mol
Entropy at 298.15 K (vibrations below 60 cm^-1 counted as 60): 626.4 J/(mol K)
Rotational constants (GHz): 0.461, 0.125, 0.114

F[C@@]1(/C=C\CCc2[nH]ncc2/C=N\c2cccnc2)CCCOC1, C18H21FN4O:

Vibrational wavenumbers, cm⁻¹: 12, 24, 33, 41, 51, 61, 70, 96, 112, 150, 161, 193, 219, 224, 239, 284, 297, 320, 348, 355, 375, 408, 413, 440, 454, 465, 483, 529, 552, 575, 579, 592, 602, 632, 654, 669, 690, 724, 734, 747, 783, 790, 813, 826, 863, 868, 895, 896, 920, 930, 948, 954, 958, 965, 978, 995, 998, 1011, 1022, 1039, 1042, 1057, 1058, 1059, 1113, 1126, 1126, 1145, 1149, 1186, 1196, 1206, 1221, 1231, 1232, 1235, 1254, 1265, 1274, 1295, 1321, 1328, 1337, 1346, 1355, 1356, 1373, 1383, 1399, 1402, 1418, 1430, 1446, 1448, 1463, 1487, 1495, 1495, 1504, 1506, 1507, 1516, 1533, 1598, 1613, 1629, 1690, 1711, 2986, 2999, 3035, 3044, 3049, 3056, 3092, 3101, 3106, 3110, 3117, 3124, 3133, 3147, 3162, 3172, 3180, 3193, 3208, 3265, 3671
Zero-point energy: 978 kJ/mol
Entropy at 298.15 K (vibrations below 60 cm^-1 counted as 60): 631.5 J/(mol K)
Rotational constants (GHz): 0.343, 0.167, 0.126

N#C/C=C/c1c(F)nc(CCC[C@@H]2CC[C@H]2F)c2[nH]cnc12, C16H16F2N4:

Vibrational wavenumbers, cm⁻¹: 26, 35, 44, 57, 89, 94, 108, 118, 146, 152, 176, 209, 214, 228, 243, 267, 302, 312, 322, 364, 385, 420, 444, 479, 500, 509, 527, 577, 582, 612, 628, 674, 687, 705, 713, 747, 758, 790, 808, 827, 867, 870, 904, 931, 943, 945, 968, 987, 1000, 1006, 1022, 1040, 1058, 1073, 1095, 1120, 1131, 1148, 1153, 1181, 1198, 1223, 1232, 1246, 1254, 1267, 1276, 1291, 1300, 1309, 1327, 1334, 1342, 1358, 1360, 1373, 1386, 1399, 1420, 1442, 1450, 1486, 1490, 1494, 1505, 1512, 1518, 1525, 1632, 1655, 1668, 2268, 3022, 3026, 3042, 3060, 3073, 3075, 3080, 3083, 3087, 3111, 3143, 3155, 3199, 3210, 3256, 3586
Zero-point energy: 790 kJ/mol
Entropy at 298.15 K (vibrations below 60 cm^-1 counted as 60): 600.8 J/(mol K)
Rotational constants (GHz): 0.705, 0.123, 0.107

N#C/C=C\c1c(F)nc(CCC[C@@H]2CC[C@@H]2F)c2[nH]cnc12, C16H16F2N4:

Vibrational wavenumbers, cm⁻¹: 33, 43, 44, 49, 70, 77, 116, 123, 140, 155, 179, 187, 209, 237, 267, 299, 306, 324, 342, 367, 388, 439, 454, 459, 465, 508, 530, 545, 590, 601, 646, 658, 671, 699, 707, 744, 764, 777, 822, 833, 862, 875, 900, 909, 925, 933, 958, 960, 970, 985, 994, 1022, 1038, 1067, 1082, 1111, 1119, 1135, 1150, 1161, 1200, 1211, 1214, 1247, 1252, 1264, 1270, 1290, 1298, 1308, 1325, 1349, 1358, 1362, 1372, 1392, 1395, 1409, 1411, 1430, 1436, 1470, 1472, 1486, 1490, 1499, 1518, 1529, 1627, 1664, 1670, 2272, 3020, 3022, 3044, 3057, 3062, 3064, 3071, 3078, 3098, 3125, 3126, 3144, 3185, 3213, 3254, 3678
Zero-point energy: 788 kJ/mol
Entropy at 298.15 K (vibrations below 60 cm^-1 counted as 60): 599.1 J/(mol K)
Rotational constants (GHz): 0.364, 0.283, 0.228